# Geometry (computed, isolated molecules, Å, at the energy minimum)

## CC(C)(C)C[C@@]1(C(N)=O)CCC[C@@H]2NCC[C@H]21, C14H26N2O

43
CC(C)(C)C[C@@]1(C(N)=O)CCC[C@@H]2NCC[C@H]21
H 1.496 1.337 -1.719
C 1.047 1.868 1.062
H 0.326 2.606 -2.086
C -0.646 0.311 -0.113
C 1.892 3.193 -0.647
H -2.070 0.965 1.336
H -2.246 -2.083 -0.345
H -1.547 -2.287 -1.949
H 1.729 4.202 -1.021
H -1.837 -0.752 1.355
H 2.926 2.926 -0.864
C -1.303 0.192 1.275
H -0.720 2.433 0.052
H 1.020 -2.686 1.491
H 1.077 1.833 3.213
H -0.166 -3.924 1.082
C -1.466 -2.595 -0.907
H 1.017 3.882 1.063
C 0.347 -0.825 -0.444
H 1.833 1.108 0.989
H 1.229 -0.708 0.191
H -0.435 0.481 -2.734
H 0.710 -0.665 -1.461
H 0.426 -0.419 2.433
H 0.762 -4.168 -1.117
H 1.965 -2.903 -0.850
C 0.923 2.161 -1.291
N 1.683 3.159 0.813
H -0.882 0.256 3.377
H 0.880 -2.813 -2.243
O -2.944 0.533 -0.852
C -0.071 -2.316 -0.352
C -1.772 0.408 -1.155
C 0.022 -2.849 1.081
H -0.384 2.525 2.506
H -1.668 -3.666 -0.854
C 0.360 1.728 2.398
H -0.700 -2.389 1.750
C 0.071 1.688 -0.108
C 0.946 -3.096 -1.191
H -2.102 0.608 -3.139
N -1.394 0.371 -2.467
C -0.333 0.367 2.442

Rotational constants (GHz): 0.645, 0.370, 0.337

## CC(C)(C)C[C@@H]1CCCO1, C9H18O

28
CC(C)(C)C[C@@H]1CCCO1
H 2.202 -0.164 -1.601
H 0.268 3.055 -1.321
H -2.314 -3.389 0.591
H 2.028 2.979 -1.210
H -3.231 -1.986 1.128
C -1.836 -1.526 -0.482
H -0.364 0.334 -1.794
O -0.620 -0.735 1.351
C -2.258 -2.317 0.771
C 2.219 0.302 -0.614
C -0.523 -0.852 -0.066
C 1.130 2.391 -1.406
H -1.700 -2.158 -1.358
C -1.163 -1.971 1.785
H 0.972 1.003 1.744
H 0.201 2.474 1.155
H 0.312 -1.527 -0.299
H -0.379 -2.737 1.782
H 3.148 0.867 -0.525
H -1.136 1.146 -0.441
C 1.021 1.229 -0.419
H -1.523 -1.841 2.802
H 2.238 -0.487 0.138
H -2.576 -0.765 -0.728
H 1.179 2.030 -2.435
H 1.962 2.355 1.165
C -0.298 0.497 -0.712
C 1.040 1.794 1.001

Rotational constants (GHz): 2.734, 0.740, 0.686

## CC(C)(C)C[C@@H]1Cc2ncnc(CC(N)=O)c21, C13H19N3O

36
CC(C)(C)C[C@@H]1Cc2ncnc(CC(N)=O)c21
C -0.883 -0.438 -0.241
C -2.327 -2.326 0.624
H -2.682 -0.467 -2.260
H 2.481 3.898 -0.183
H -0.262 -3.067 -1.034
H -2.837 -1.641 1.304
H -1.790 -3.371 -1.851
C 1.267 0.362 0.893
O 0.934 2.633 -2.610
N 2.005 3.910 -1.070
H 1.484 4.722 -1.346
H 0.830 -1.685 0.245
C 1.058 0.324 2.260
H -3.037 -3.103 0.338
C 0.099 -0.842 2.190
C -1.103 -2.585 -1.533
C 2.098 1.334 0.381
C 2.380 2.052 2.564
C 0.321 -0.796 0.619
H -1.457 0.335 0.281
H -0.728 -2.084 -2.427
H -1.513 -2.805 1.169
N 2.653 2.194 1.265
C 2.405 1.522 -1.072
H 2.853 2.768 3.222
H -0.524 0.023 -1.167
H -3.562 -0.305 -0.738
C -1.820 -1.595 -0.617
N 1.590 1.137 3.157
H -0.919 -0.613 2.502
H 3.480 1.662 -1.190
C 1.692 2.734 -1.665
H -3.698 -1.791 -1.681
H 0.435 -1.752 2.685
C -3.011 -1.003 -1.369
H 2.089 0.655 -1.645

Rotational constants (GHz): 0.627, 0.328, 0.237

## CC(C)(C)CC[C@@H](Oc1nnco1)[C@H](F)OC(F)(F)F, C11H16F4N2O3

36
CC(C)(C)CC[C@@H](Oc1nnco1)[C@H](F)OC(F)(F)F
C -0.098 1.110 -0.174
H 0.622 1.908 -0.355
F 3.531 1.119 2.874
H -3.467 -0.797 -2.921
H -2.861 1.828 -0.346
H -1.759 -1.777 -0.497
O 1.578 1.736 2.012
H -1.810 -1.402 -3.006
O 3.472 -1.747 -0.423
C 2.367 -1.420 0.267
H 0.022 -0.865 0.728
H 4.611 -3.497 -0.276
C 2.496 1.955 2.979
N 2.918 -3.352 0.999
N 1.982 -2.307 1.121
O 1.843 -0.248 -0.028
C 0.603 0.052 0.649
F -0.258 0.652 2.732
F 2.936 3.188 2.846
C -2.402 -0.900 -0.396
H -0.024 -0.273 -1.822
C -2.417 -0.509 -2.851
C 3.751 -2.976 0.100
F 1.993 1.802 4.200
H 1.521 -0.241 2.598
C -2.119 0.124 -1.493
H -2.872 2.067 -2.096
C -3.031 1.334 -1.303
H -0.536 1.332 -2.268
C -0.646 0.566 -1.498
H -4.078 1.029 -1.331
H -2.259 -0.479 0.600
C 0.924 0.496 2.065
H -3.436 -1.239 -0.460
H -2.204 0.190 -3.661
H -0.894 1.539 0.435

Rotational constants (GHz): 0.374, 0.233, 0.165

## CC(C)(C)CC[C@@H]1CC[C@]1(N)N(N)C(F)(F)F, C11H22F3N3

39
CC(C)(C)CC[C@@H]1CC[C@]1(N)N(N)C(F)(F)F
C 0.395 -0.158 -0.133
H -0.427 -0.017 3.007
N 0.500 3.316 0.697
H -0.927 -3.275 -0.552
H 0.285 -1.876 1.149
H -1.331 1.710 -2.167
H 2.290 -2.955 -2.479
H -0.084 -3.801 -2.011
N -1.446 2.119 -0.233
H -0.585 -0.303 -0.593
N -0.810 2.259 -1.498
C -0.212 -2.969 -1.317
C 0.946 -1.489 0.366
F -3.434 2.435 0.821
C -1.000 2.034 2.258
H 1.228 1.008 1.470
H -0.285 2.471 2.951
H 1.916 -1.311 0.843
H -1.993 2.403 2.484
H 1.044 -4.170 0.796
H 1.049 0.263 -0.898
H 1.857 -4.634 -0.702
H -0.832 3.226 -1.806
H -1.651 0.015 1.715
C 1.128 -2.590 -0.690
H 0.970 3.271 -0.198
H 0.021 4.205 0.765
C -0.414 2.214 0.840
F -2.364 4.205 0.237
H 1.688 -1.304 -2.357
C 2.093 -2.137 -1.784
H 2.676 -3.585 0.460
C -0.775 0.517 2.126
C -2.605 2.913 -0.103
H -0.646 -2.138 -1.873
H 3.047 -1.823 -1.355
F -3.275 2.951 -1.256
C 0.254 0.819 1.014
C 1.711 -3.818 0.007

Rotational constants (GHz): 0.865, 0.224, 0.213

## CC(C)(C)CC[C@@H]1c2cn[nH]c2C[C@@H]1C(=O)N[C@@H]1CCCCS1, C18H29N3OS

52
CC(C)(C)CC[C@@H]1c2cn[nH]c2C[C@@H]1C(=O)N[C@@H]1CCCCS1
H -2.891 1.768 1.685
C 0.242 -2.413 0.526
S 1.211 2.020 -0.659
H 1.932 -0.513 0.341
C -4.752 -0.412 -0.241
C -3.456 0.228 0.252
H -0.454 -3.170 0.176
C 3.066 3.020 -2.461
H -1.874 1.460 -0.617
C -3.783 1.240 1.348
H -3.459 1.673 -1.358
H -2.505 0.220 -1.696
N 1.481 -0.600 -0.558
C 1.672 0.468 -1.504
O -0.276 -1.536 -1.645
C 1.634 3.181 -1.982
H -0.715 0.253 0.781
H 0.997 0.202 4.191
N 3.016 -1.835 2.884
C 1.582 -3.052 1.003
C 0.918 -1.321 2.525
H -2.337 -1.568 -0.043
H 1.463 4.171 -1.560
H -5.422 0.342 -0.658
H -4.546 -1.149 -1.018
H -3.121 -1.473 1.527
H 2.315 -3.113 0.200
N 2.735 -0.868 3.790
C 1.949 -2.120 2.111
H 0.932 3.043 -2.807
H -0.935 -2.347 2.341
H 3.270 3.775 -3.224
H 3.779 0.635 -1.178
C 3.321 1.632 -3.039
H 2.659 1.473 -3.895
C -0.340 -1.630 1.762
C -2.780 0.937 -0.922
H 0.970 0.292 -2.319
C 1.454 -0.558 3.581
H 1.410 -4.062 1.380
H 3.943 -2.213 2.857
H -5.275 -0.915 0.575
H -4.236 0.748 2.211
C 3.099 0.513 -2.026
H -1.447 0.089 2.359
C -1.244 -0.448 1.430
C -2.555 -0.893 0.789
H 4.342 1.574 -3.418
H 3.746 3.203 -1.627
C 0.444 -1.484 -0.663
H -4.488 1.985 0.977
H 3.313 -0.454 -2.486

Rotational constants (GHz): 0.242, 0.209, 0.142